**Conformers, calculated (gas phase, atoms numbered as in the SMILES, hydrogens last, machine-learned potential, ±0.4 kJ/mol)**

**O=S(=O)(c1ccccc1F)[C@H]1CS[C@H](/C=C\[C@H]2CCCCS2)C1**

| conformer | shape | energy above the lowest (kJ/mol) |
| --- | --- | --- |
| 1 | O1-S2-C4-C5 2°; O1-S2-C11-C12 -65°; S13-C14-C15-C16 -69°; C15-C16-C17-C18 129°; C16 on C17 equatorial | 0.00 |
| 2 | O1-S2-C4-C5 15°; O1-S2-C11-C12 68°; S13-C14-C15-C16 119°; C15-C16-C17-C18 108°; C16 on C17 axial | 11.39 |
| 3 | O1-S2-C4-C5 143°; O1-S2-C11-C12 -70°; S13-C14-C15-C16 110°; C15-C16-C17-C18 102°; C16 on C17 axial | 12.60 |
| 4 | O1-S2-C4-C5 145°; O1-S2-C11-C12 52°; S13-C14-C15-C16 109°; C15-C16-C17-C18 119°; C16 on C17 axial | 14.68 |
| 5 | O1-S2-C4-C5 143°; O1-S2-C11-C12 -67°; S13-C14-C15-C16 157°; C15-C16-C17-C18 138°; C16 on C17 axial | 15.39 |

**O=S(=O)(c1ccccc1F)[C@H]1CS[C@H](/C=C\[C@@H]2CCCCS2)C1**

| conformer | shape | energy above the lowest (kJ/mol) |
| --- | --- | --- |
| 1 | O1-S2-C4-C5 -128°; O1-S2-C11-C12 63°; S13-C14-C15-C16 115°; C15-C16-C17-C18 -155°; C16 on C17 equatorial | 0.00 |
| 2 | O1-S2-C4-C5 -141°; O1-S2-C11-C12 -49°; S13-C14-C15-C16 114°; C15-C16-C17-C18 -154°; C16 on C17 equatorial | 5.56 |
| 3 | O1-S2-C4-C5 -4°; O1-S2-C11-C12 -51°; S13-C14-C15-C16 114°; C15-C16-C17-C18 -110°; C16 on C17 axial | 9.20 |
| 4 | O1-S2-C4-C5 4°; O1-S2-C11-C12 -67°; S13-C14-C15-C16 93°; C15-C16-C17-C18 22°; C16 on C17 equatorial | 19.57 |

**O=S(=O)(c1ccccc1F)[C@H]1CS[C@@H](/C=C/[C@@H]2CCCCS2)C1**

| conformer | shape | energy above the lowest (kJ/mol) |
| --- | --- | --- |
| 1 | O1-S2-C4-C5 -127°; O1-S2-C11-C12 64°; S13-C14-C15-C16 -117°; C15-C16-C17-C18 5°; C16 on C17 equatorial | 0.00 |
| 2 | O1-S2-C4-C5 -142°; O1-S2-C11-C12 -52°; S13-C14-C15-C16 -118°; C15-C16-C17-C18 4°; C16 on C17 equatorial | 3.41 |
| 3 | O1-S2-C4-C5 3°; O1-S2-C11-C12 -66°; S13-C14-C15-C16 14°; C15-C16-C17-C18 9°; C16 on C17 equatorial | 7.58 |
| 4 | O1-S2-C4-C5 -11°; O1-S2-C11-C12 48°; S13-C14-C15-C16 129°; C15-C16-C17-C18 -123°; C16 on C17 equatorial | 7.82 |
| 5 | O1-S2-C4-C5 15°; O1-S2-C11-C12 -175°; S13-C14-C15-C16 11°; C15-C16-C17-C18 8°; C16 on C17 equatorial | 10.95 |